Computed acidities (isolated molecules, 298.15 K, ±0.03 eV):

**C#Cc1nc(Cc2ccccc2)co1**

ion formed	atom	deprotonation enthalpy (eV)
[C-]#Cc1nc(Cc2ccccc2)co1	C	15.692

**COCNS(=O)(=O)c1cccc(C#N)c1**

ion formed	atom	deprotonation enthalpy (eV)
COC[N-]S(=O)(=O)c1cccc(C#N)c1	N	14.348